Geometry, calculated (isolated molecules, Å, at the energy minimum)

50
C20H28OS
H 1.286 -3.003 -3.329
H -3.178 4.944 1.171
H -1.640 -3.728 2.852
H -2.426 2.221 -1.328
H 1.395 -1.543 0.835
H 5.440 -2.119 -0.822
H -0.869 4.231 1.707
H 3.467 -3.718 -4.265
C 1.039 0.350 -0.127
H -3.033 4.615 -1.311
H -1.474 5.034 -0.621
C -1.058 2.189 1.114
H 0.444 1.389 -1.930
H 3.293 -1.409 0.103
H -0.838 0.469 -1.202
C -0.711 -1.440 0.511
C -1.638 2.972 -1.217
C -1.960 -1.569 2.601
H -2.963 -1.734 2.198
H -3.599 3.301 0.718
C -1.668 3.485 1.652
H -2.063 -1.195 3.618
H -1.700 -3.376 0.462
H -1.361 -1.260 -0.343
H -0.230 1.917 1.769
H 0.029 -3.501 0.720
H -0.200 -2.730 3.028
H -2.033 3.319 2.665
C 0.716 -1.127 0.081
C -2.775 4.021 0.753
H -1.225 3.147 -2.212
C -0.546 2.385 -0.322
H -0.351 -0.195 2.268
C 3.431 -3.215 -3.309
C -1.134 -2.843 2.472
C -1.203 -0.586 1.704
C 0.008 1.115 -0.968
H 0.266 3.122 -0.245
H 1.149 0.808 0.858
S -2.266 0.831 1.303
C -0.854 -2.913 0.968
C 4.607 -2.970 -2.603
O 0.885 -1.851 -1.143
H 2.024 0.414 -0.589
C 3.312 -1.917 -0.849
C 2.207 -2.819 -2.796
C 2.140 -2.171 -1.559
H 5.562 -3.278 -3.005
C -2.241 4.254 -0.654
C 4.537 -2.322 -1.380
SMILES: c1ccc(O[C@H]2CC[C@H]3CCCC[C@H]3S[C@H]3CCC[C@H]23)cc1

50
C20H28OS
C 2.029 -1.458 2.941
H 2.629 -1.259 0.487
C 1.309 -0.533 1.951
H -0.121 1.829 1.764
C 2.035 -1.878 -5.197
H -2.942 3.511 3.718
H 1.672 -0.384 -6.705
C 1.197 -2.746 1.015
H -1.595 3.882 2.655
C 0.945 -0.770 -0.645
H 2.434 -2.603 -5.892
H 0.125 -2.912 0.912
C -3.296 3.071 1.628
C -2.513 2.541 0.437
H 0.760 1.251 -5.086
H -3.722 4.048 1.393
H 3.104 -1.317 2.817
C 1.623 -2.879 2.497
H -4.132 2.400 1.844
C 1.956 -2.197 -3.852
S -0.419 -0.417 2.521
H 1.389 0.213 -0.839
C 1.011 -0.025 -3.389
C -1.869 1.171 0.686
H 0.795 -3.245 3.102
H -0.280 1.495 -0.697
C 1.448 -1.269 -2.938
H 2.447 -3.579 2.621
H -2.669 0.440 0.857
H 1.723 0.476 1.939
C 1.099 0.282 -4.747
C 1.608 -0.632 -5.655
H -1.044 -1.301 0.022
C -2.391 3.156 2.846
C -0.582 -0.653 -0.720
H 2.286 -3.156 -3.480
C -1.777 1.796 3.145
H -1.778 0.986 -1.422
H -1.721 3.255 0.185
H -2.573 1.095 3.416
H -3.157 2.470 -0.442
C 1.544 -1.301 0.645
H -0.875 -1.039 -1.696
H -1.104 1.850 4.000
H 1.773 -1.240 3.975
H 1.702 -3.453 0.362
H 0.600 0.705 -2.709
C -1.108 0.785 -0.583
O 1.437 -1.677 -1.642
C -1.008 1.214 1.954
SMILES: c1ccc(O[C@H]2CC[C@@H]3CCCC[C@H]3S[C@H]3CCC[C@@H]23)cc1